**Calculated tautomeric equilibria (isolated molecules, 298.15 K, machine-learned potential, ±1.9 kJ/mol)**

tautomer A: tautomer B, ΔH (A to B) (kJ/mol), ΔG (A to B) (kJ/mol), B at equilibrium (%)
- NC(C(=O)NCF)[N+](=O)[O-]: NC(=C(O)NCF)[N+](=O)[O-], 30.6, 35.0, <1
- NC(C(=O)NCF)[N+](=O)[O-]: NC(C(O)=NCF)=[N+]([O-])O, 61.3, 64.2, <1
- NC(C(=O)NCF)[N+](=O)[O-]: N=C(C(O)NCF)[N+](=O)[O-], 102.0, 103.8, <1
- NC(C(=O)NCF)[N+](=O)[O-]: NC(C(=O)NCF)=[N+]([O-])O, 19.1, 21.8, <1